# Calculated conformers of OCCNC#CN(O)c1nnns1 (gas phase, atoms numbered as in the SMILES, hydrogens last, ±0.004 eV)

conformer: shape | ΔE (eV)
1: H14-O1-C2-C3 170°; O1-C2-C3-N4 -62°; C2-C3-N4-C5 -77°; C6-N7-O8-H20 -177°; C6-N7-C9-N10 176°; hydrogen bond O8-H···N10 2.03 Å | 0.000
2: H14-O1-C2-C3 174°; O1-C2-C3-N4 -60°; C2-C3-N4-C5 -163°; C6-N7-O8-H20 178°; C6-N7-C9-N10 -178°; hydrogen bond O8-H···N10 2.03 Å | 0.012
3: H14-O1-C2-C3 61°; O1-C2-C3-N4 -63°; C2-C3-N4-C5 -67°; C6-N7-O8-H20 -178°; C6-N7-C9-N10 178°; hydrogen bond O8-H···N10 2.03 Å | 0.021
4: H14-O1-C2-C3 -62°; O1-C2-C3-N4 63°; C2-C3-N4-C5 70°; C6-N7-O8-H20 180°; C6-N7-C9-N10 -180°; hydrogen bond O8-H···N10 2.03 Å | 0.022
5: H14-O1-C2-C3 75°; O1-C2-C3-N4 56°; C2-C3-N4-C5 171°; C6-N7-O8-H20 180°; C6-N7-C9-N10 180°; hydrogen bond O8-H···N10 2.03 Å | 0.030